Bonds broken and formed, calculated (gas phase, 298.15 K, bond dissociation enthalpies in kcal/mol, ±0.6 kcal/mol):

O=C(O)CC(=O)C(F)(F)F + N (ammonia) -> NCC(=O)O (glycine) + O=CC(F)(F)F: ΔH 12.8 kcal/mol
  broken: C-C in O=C(O)CC(=O)C(F)(F)F 80.4, N-H in N (ammonia) 107.2
  formed: C-N in NCC(=O)O (glycine) 82.4, C-H in O=CC(F)(F)F 92.4

C[Si](C)(C)C=Cc1cccc(S)c1 + N (ammonia) -> C[Si](C)(C)C=CN + Sc1ccccc1 (thiophenol): ΔH 7.1 kcal/mol
  broken: C-C in C[Si](C)(C)C=Cc1cccc(S)c1 113.6, N-H in N (ammonia) 107.2
  formed: C-N in C[Si](C)(C)C=CN 101.1, C-H in Sc1ccccc1 (thiophenol) 112.6

CC(=O)c1cccc(C=CCC(C)(C)C)c1 + Br (hydrogen bromide) -> CC(=O)Br + CC(C)(C)CC=Cc1ccccc1: ΔH 3.3 kcal/mol
  broken: C-C in CC(=O)c1cccc(C=CCC(C)(C)C)c1 97.8, Br-H in Br (hydrogen bromide) 87.2
  formed: C-Br in CC(=O)Br 69.3, C-H in CC(C)(C)CC=Cc1ccccc1 112.4

C#CCCCCCOC(C)=O + BrBr (bromine) -> C#CCBr + CC(=O)OCCCCBr: ΔH -3.4 kcal/mol
  broken: C-C in C#CCCCCCOC(C)=O 78.7, Br-Br in BrBr (bromine) 46.0
  formed: C-Br in C#CCBr 56.5, C-Br in CC(=O)OCCCCBr 71.6

N#Cc1ccc(C(Cl)CCCC(=O)O)cc1 + O (water) -> O=C(O)CO + CCC(Cl)c1ccc(C#N)cc1: ΔH 12.9 kcal/mol
  broken: C-C in N#Cc1ccc(C(Cl)CCCC(=O)O)cc1 86.8, O-H in O (water) 118.6
  formed: C-O in O=C(O)CO 90.6, C-H in CCC(Cl)c1ccc(C#N)cc1 101.9